Calculated bond strengths of CCn1cccc1N (isolated molecules, 298.15 K, machine-learned potential, ±0.5 kcal/mol)

bond: radicals formed | bond dissociation enthalpy (kcal/mol)
- C-C: [CH3] + [CH2]n1cccc1N | 83.2
- C-N: [CH2]C + NC1=CC=C[N]1 | 63.8
- C-N: CCn1[c]ccc1 + [NH2] | 108.5
- C-H: [CH2]Cn1cccc1N + [H] | 101.9
- C-H: C[CH]n1cccc1N + [H] | 95.8
- C-H: CCn1[c]ccc1N + [H] | 119.3
- C-H: CCn1c[c]cc1N + [H] | 118.8
- C-H: CCn1cc[c]c1N + [H] | 119.2
- N-H: CCn1cccc1[NH] + [H] | 76.8